Reaction enthalpies from bond strengths (calculated, gas phase, 298.15 K, bond dissociation enthalpies in kJ/mol, from a machine-learned potential, ±1.9 kJ/mol)

C=C(C)PCN + chlorine (ClCl) → hydrogen chloride (Cl) + C=C(C)PC(N)Cl; broken H-C in C=C(C)PCN 360.2, Cl-Cl in chlorine (ClCl) 242.0; formed H-Cl in hydrogen chloride (Cl) 431.1, C-Cl in C=C(C)PC(N)Cl 312.8; ΔH 602.2 - 743.9 = -141.7 kJ/mol

NN1CCC(O)CC1=O + hydrogen bromide (Br) → NN1CCC(Br)CC1=O + water (O); broken C-O in NN1CCC(O)CC1=O 400.7, Br-H in hydrogen bromide (Br) 364.7; formed C-Br in NN1CCC(Br)CC1=O 295.6, O-H in water (O) 496.4; ΔH 765.4 - 792.0 = -26.6 kJ/mol

OC(Cl)CF + methane (C) → CC(O)(Cl)CF + hydrogen ([H][H]); broken C-H in OC(Cl)CF 402.5, C-H in methane (C) 438.0; formed C-C in CC(O)(Cl)CF 377.7, H-H in hydrogen ([H][H]) 435.4; ΔH 840.5 - 813.1 = 27.4 kJ/mol